**Electron affinities of radicals (computed, isolated molecules, 298.15 K, machine-learned potential, ±0.5 kcal/mol)**

radical: anion, electron affinity (kcal/mol)
- COc1ccc(CC[CH]S(C)=O)cc1: COc1ccc(CC[CH-]S(C)=O)cc1, 39.7
- CP(C)(=O)CC[CH]C(N)=O: CP(C)(=O)CC[CH-]C(N)=O, 40.7
- [CH2]S(=O)CCCc1ccc(OC)cc1: [CH2-]S(=O)CCCc1ccc(OC)cc1, 43.1
- CP(C)CC[CH]C=O: CP(C)CC[CH-]C=O, 43.2
- [CH2]C(=O)OCCCOP(=O)(OC)OC: [CH2-]C(=O)OCCCOP(=O)(OC)OC, 48.8
- COP(=O)(OC)OCCCC[O]: COP(=O)(OC)OCCCC[O-], 50.2
- CP(C)(=O)CCCC([NH])=O: CP(C)(=O)CCCC([NH-])=O, 69.9